Relaxed molecules, computed positions (Å). Atoms in no particular order

atom x y z
C1 2.027 -1.394 1.315
H2 -0.570 -0.800 -1.633
Cl3 -1.622 2.616 -0.720
H4 0.166 1.867 0.804
C5 -0.861 -0.646 1.121
H6 1.182 0.937 1.699
H7 0.343 0.711 -1.731
C8 0.200 -0.097 0.236
N9 0.825 1.100 0.765
N10 -1.708 -1.054 1.793
C11 1.296 -1.167 0.069
H12 -2.124 0.889 -2.207
H13 -2.463 0.435 -0.529
C14 -0.404 0.168 -1.153
H15 0.861 -2.109 -0.265
N16 2.588 -1.536 2.315
H17 1.996 -0.811 -0.686
C18 -1.735 0.893 -1.193

Bonds of each atom but hydrogen, with their lengths:
C1: C11 1.462, N16 1.155
Cl3: C18 1.790
C5: C8 1.487, N10 1.156
C8: C5 1.487, N9 1.450, C11 1.541, C14 1.538
N9: H4 1.012, H6 1.013, C8 1.450
N10: C5 1.156
C11: C1 1.462, C8 1.541, H15 1.090, H17 1.089
C14: H2 1.093, H7 1.089, C8 1.538, C18 1.516
N16: C1 1.155
C18: Cl3 1.790, H12 1.086, H13 1.087, C14 1.516

Triple bonds: C1#N16, C5#N10

SMILES: N#CC[C@](N)(C#N)CCCl

Atoms in the order of the SMILES: N16, C1, C11, C8, N9, C5, N10, C14, C18, Cl3


atom x y z
C1 -2.364 1.870 1.979
N2 -2.478 1.297 2.977
C3 -2.190 2.570 0.706
H4 -1.001 2.396 -1.139
H5 2.977 -1.286 1.216
H6 -1.264 -2.611 0.139
H7 4.156 -1.155 -0.107
C8 0.915 -1.058 -0.398
H9 -3.155 2.577 0.196
N10 0.683 0.375 -0.510
C11 -1.134 1.944 -0.164
C12 0.049 -1.855 -1.322
H13 -1.636 -3.088 -1.606
H14 -1.948 3.611 0.930
O15 2.245 -1.355 -0.720
H16 3.115 0.232 0.299
H17 0.739 0.699 -1.466
C18 -0.368 0.915 0.214
C19 3.169 -0.854 0.230
H20 -0.514 0.457 1.186
C21 -1.005 -2.555 -0.910
H22 0.314 -1.803 -2.372
H23 0.697 -1.326 0.643

Bonds of each atom but hydrogen, with their lengths:
C1: N2 1.156, C3 1.463
N2: C1 1.156
C3: C1 1.463, H9 1.092, C11 1.505, H14 1.092
C8: N10 1.456, C12 1.496, O15 1.400, H23 1.097
N10: C8 1.456, H17 1.011, C18 1.386
C11: C3 1.505, H4 1.083, C18 1.337
C12: C8 1.496, C21 1.331, H22 1.084
O15: C8 1.400, C19 1.417
C18: N10 1.386, C11 1.337, H20 1.084
C19: H5 1.093, H7 1.086, O15 1.417, H16 1.090
C21: H6 1.082, C12 1.331, H13 1.080

Double bonds: C11=C18, C12=C21
Triple bond: C1#N2

SMILES: C=C[C@H](N/C=C/CC#N)OC

Atoms in the order of the SMILES: C21, C12, C8, N10, C18, C11, C3, C1, N2, O15, C19